**Acidities, calculated (isolated molecules, 298.15 K, ±0.5 kcal/mol)**

Cc1ccc(COC(=O)O)cc1

{"ion_formed": "Cc1ccc(COC(=O)[O-])cc1", "atom": "O", "deprotonation_enthalpy_kcal_per_mol": 337.0}

N#CCCOC(=O)O

{"ion_formed": "N#CCCOC(=O)[O-]", "atom": "O", "deprotonation_enthalpy_kcal_per_mol": 327.8}

NCOC(=O)O

{"ion_formed": "NCOC(=O)[O-]", "atom": "O", "deprotonation_enthalpy_kcal_per_mol": 339.2}

Nc1ccc(COC(=O)O)cc1

{"ion_formed": "Nc1ccc(COC(=O)[O-])cc1", "atom": "O", "deprotonation_enthalpy_kcal_per_mol": 338.5}
{"ion_formed": "[NH-]c1ccc(COC(=O)O)cc1", "atom": "N", "deprotonation_enthalpy_kcal_per_mol": 358.3}